Computed electron affinities of radicals (isolated molecules, 298.15 K, ±1.8 kJ/mol)

| radical | anion | electron affinity (kJ/mol) |
| --- | --- | --- |
| [O]C([SiH3])C=CBr | [O-]C([SiH3])C=CBr | 225.4 |